## Computed reaction enthalpies from bond strengths (gas phase, 298.15 K, bond dissociation enthalpies in kcal/mol, machine-learned potential, ±0.5 kcal/mol)

C#CCNC(=O)OCC(C)(C)C + O → CC(C)(C)CO + C#CCNC(=O)O: ΔH 4.2 kcal/mol
  broken: C-O in C#CCNC(=O)OCC(C)(C)C 91.2, O-H in O 118.6
  formed: C-O in CC(C)(C)CO 94.9, O-H in C#CCNC(=O)O 110.7

C#CCNC(=O)OCSC + N → CSCOC(=O)NCN + C#C: ΔH 7.7 kcal/mol
  broken: C-C in C#CCNC(=O)OCSC 116.4, N-H in N 107.2
  formed: C-N in CSCOC(=O)NCN 82.7, C-H in C#C 133.2